Bond lengths and angles, calculated (isolated molecules, atoms numbered as in the SMILES, hydrogens last)

**N#Cc1nncc(Oc2c(OCO)cc(NN)c3ccccc23)n1**

| bond | length (Å) |
| --- | --- |
| N1#C2 | 1.156 |
| C2-C3 | 1.447 |
| C3:N4 | 1.322 |
| N4:N5 | 1.345 |
| N5:C6 | 1.313 |
| C6:C7 | 1.412 |
| C7-O8 | 1.330 |
| O8-C9 | 1.399 |
| C9:C10 | 1.371 |
| C10-O11 | 1.363 |
| O11-C12 | 1.413 |
| C12-O13 | 1.389 |
| C10:C14 | 1.409 |
| C14:C15 | 1.376 |
| C15-N16 | 1.399 |
| N16-N17 | 1.412 |
| C15:C18 | 1.430 |
| C18:C19 | 1.416 |
| C19:C20 | 1.372 |
| C20:C21 | 1.409 |
| C21:C22 | 1.371 |
| C22:C23 | 1.417 |
| C7:N24 | 1.309 |
| N24:C3 | 1.343 |
| C23:C9 | 1.408 |
| C23:C18 | 1.420 |
| C6-H25 | 1.080 |
| C12-H26 | 1.088 |
| C12-H27 | 1.088 |
| O13-H28 | 0.960 |
| C14-H29 | 1.076 |
| N16-H30 | 1.008 |
| N17-H31 | 1.013 |
| N17-H32 | 1.009 |
| C19-H33 | 1.081 |
| C20-H34 | 1.080 |
| C21-H35 | 1.081 |
| C22-H36 | 1.080 |

| angle | value (degrees) |
| --- | --- |
| N1-C2-C3 | 178.7 |
| C2-C3-N4 | 115.5 |
| C2-C3-N24 | 115.9 |
| N4-C3-N24 | 128.5 |
| C3-N4-N5 | 116.8 |
| N4-N5-C6 | 118.8 |
| N5-C6-C7 | 121.3 |
| C6-C7-O8 | 117.0 |
| C6-C7-N24 | 121.0 |
| O8-C7-N24 | 122.0 |
| C7-O8-C9 | 117.9 |
| O8-C9-C10 | 119.9 |
| O8-C9-C23 | 118.3 |
| C10-C9-C23 | 121.7 |

**N#Cc1nncc2c1N[C@H](C[C@@H]1OCC[C@H]1S(N)(=O)=O)N2**

| bond | length (Å) |
| --- | --- |
| N1#C2 | 1.158 |
| C2-C3 | 1.433 |
| C3:N4 | 1.356 |
| N4:N5 | 1.309 |
| N5:C6 | 1.354 |
| C6:C7 | 1.375 |
| C7:C8 | 1.395 |
| C8-N9 | 1.371 |
| N9-C10 | 1.469 |
| C10-C11 | 1.527 |
| C11-C12 | 1.512 |
| C12-O13 | 1.421 |
| O13-C14 | 1.425 |
| C14-C15 | 1.525 |
| C15-C16 | 1.537 |
| C16-S17 | 1.772 |
| S17-N18 | 1.641 |
| S17=O19 | 1.429 |
| S17=O20 | 1.431 |
| C10-N21 | 1.471 |
| C8:C3 | 1.382 |
| C16-C12 | 1.547 |
| N21-C7 | 1.387 |
| C6-H22 | 1.080 |
| N9-H23 | 1.010 |
| C10-H24 | 1.091 |
| C11-H25 | 1.093 |
| C11-H26 | 1.093 |
| C12-H27 | 1.098 |
| C14-H28 | 1.085 |
| C14-H29 | 1.093 |
| C15-H30 | 1.087 |
| C15-H31 | 1.087 |
| C16-H32 | 1.089 |
| N18-H33 | 1.010 |
| N18-H34 | 1.010 |
| N21-H35 | 1.007 |

| angle | value (degrees) |
| --- | --- |
| N1-C2-C3 | 175.1 |
| C2-C3-N4 | 117.7 |
| C2-C3-C8 | 120.2 |
| N4-C3-C8 | 122.1 |
| C3-N4-N5 | 119.9 |
| N4-N5-C6 | 120.8 |
| N5-C6-C7 | 121.6 |
| C6-C7-C8 | 118.1 |
| C6-C7-N21 | 134.0 |
| C8-C7-N21 | 107.8 |
| C7-C8-N9 | 109.3 |
| C7-C8-C3 | 117.4 |
| N9-C8-C3 | 133.3 |
| C8-N9-C10 | 107.5 |

**N#Cc1nncc2c1N[C@H](C[C@@H]1OCC[C@@H]1S(N)(=O)=O)N2**

| bond | length (Å) |
| --- | --- |
| N1#C2 | 1.159 |
| C2-C3 | 1.433 |
| C3:N4 | 1.356 |
| N4:N5 | 1.308 |
| N5:C6 | 1.355 |
| C6:C7 | 1.375 |
| C7:C8 | 1.396 |
| C8-N9 | 1.369 |
| N9-C10 | 1.468 |
| C10-C11 | 1.528 |
| C11-C12 | 1.525 |
| C12-O13 | 1.426 |
| O13-C14 | 1.437 |
| C14-C15 | 1.537 |
| C15-C16 | 1.528 |
| C16-S17 | 1.774 |
| S17-N18 | 1.641 |
| S17=O19 | 1.429 |
| S17=O20 | 1.429 |
| C10-N21 | 1.472 |
| C8:C3 | 1.381 |
| C16-C12 | 1.536 |
| N21-C7 | 1.388 |
| C6-H22 | 1.080 |
| N9-H23 | 1.010 |
| C10-H24 | 1.091 |
| C11-H25 | 1.093 |
| C11-H26 | 1.092 |
| C12-H27 | 1.089 |
| C14-H28 | 1.092 |
| C14-H29 | 1.086 |
| C15-H30 | 1.086 |
| C15-H31 | 1.088 |
| C16-H32 | 1.089 |
| N18-H33 | 1.010 |
| N18-H34 | 1.010 |
| N21-H35 | 1.007 |

| angle | value (degrees) |
| --- | --- |
| N1-C2-C3 | 174.3 |
| C2-C3-N4 | 117.9 |
| C2-C3-C8 | 119.9 |
| N4-C3-C8 | 122.2 |
| C3-N4-N5 | 119.8 |
| N4-N5-C6 | 120.9 |
| N5-C6-C7 | 121.7 |
| C6-C7-C8 | 118.0 |
| C6-C7-N21 | 134.1 |
| C8-C7-N21 | 107.8 |
| C7-C8-N9 | 109.1 |
| C7-C8-C3 | 117.4 |
| N9-C8-C3 | 133.4 |
| C8-N9-C10 | 107.3 |

**N#Cc1nnccc1NO**

| bond | length (Å) |
| --- | --- |
| N1#C2 | 1.158 |
| C2-C3 | 1.437 |
| C3:N4 | 1.332 |
| N4:N5 | 1.324 |
| N5:C6 | 1.336 |
| C6:C7 | 1.387 |
| C7:C8 | 1.383 |
| C8-N9 | 1.382 |
| N9-O10 | 1.409 |
| C8:C3 | 1.407 |
| C6-H11 | 1.081 |
| C7-H12 | 1.078 |
| N9-H13 | 1.013 |
| O10-H14 | 0.961 |

| angle | value (degrees) |
| --- | --- |
| N1-C2-C3 | 173.6 |
| C2-C3-N4 | 116.9 |
| C2-C3-C8 | 118.7 |
| N4-C3-C8 | 124.3 |
| C3-N4-N5 | 119.7 |
| N4-N5-C6 | 118.4 |
| N5-C6-C7 | 125.0 |
| C6-C7-C8 | 116.9 |
| C7-C8-N9 | 124.3 |
| C7-C8-C3 | 115.6 |
| N9-C8-C3 | 120.0 |
| C8-N9-O10 | 112.8 |